Computed enthalpies of isomers (isolated molecules, 298.15 K)

C14H17N7O3 (±1 kcal/mol):

isomer,relative enthalpy (kcal/mol)
COC(=O)c1cncnc1N(C)c1cnc(C(N)=O)c(N(C)C)n1,0.0
CC(=O)c1nc(/N=N/c2nnn[nH]2)c(O[C@H]2CCCCO2)cc1C,75.6
C#Cc1nn(C(=O)O)nc1Cc1nnn(C[C@H](O)C2CCCC2)n1,79.6
CC(=O)c1ncc(/N=C(/OCc2ccc(NO)nn2)N(C)C)cn1,84.6
O=[N+]([O-])[C@H]1C[C@H]2CC[C@H]2N[C@H]1/C(=C/c1cc2[nH]cnc2nn1)NO,145.2

C11H19F3N2 (±0.7 kcal/mol):

isomer,relative enthalpy (kcal/mol)
NC[C@H]1NCC[C@@H]2[C@H]1CCC[C@@H]2C(F)(F)F,0.0
NN[C@H]1CCC[C@H]2C[C@@H](C(F)(F)F)CC[C@@H]21,13.6

C9H15NO2 (±0.2 kcal/mol):

isomer,relative enthalpy (kcal/mol)
CN(C)[C@H]1C(=O)OC[C@@H]1C1CC1,0.0
CN(C)[C@H]1C(=O)OC[C@H]1C1CC1,2.2

C7H11NO3 (±0.2 kcal/mol):

isomer,relative enthalpy (kcal/mol)
CC(=O)N[C@H]1C[C@@H](C)OC1=O,0.0
CC(=O)N[C@H]1C[C@H](C)OC1=O,0.9